Computed bonds broken and formed (isolated molecules, 298.15 K, bond dissociation enthalpies in kcal/mol, ±0.6 kcal/mol):

CC(C)(C)C(O)C(=O)OCC(N)=O + F (hydrogen fluoride) → NC(=O)COC(=O)C(O)F + CC(C)C (isobutane); broken C-C in CC(C)(C)C(O)C(=O)OCC(N)=O 72.6, F-H in F (hydrogen fluoride) 136.3; formed C-F in NC(=O)COC(=O)C(O)F 102.6, C-H in CC(C)C (isobutane) 96.8; ΔH 208.9 - 199.4 = 9.5 kcal/mol

CC(C)(C)C(O)C(=O)OCCc1ccccc1 + S (hydrogen sulfide) → CC(C)(C)C(O)C(=O)OCS + Cc1ccccc1 (toluene); broken C-C in CC(C)(C)C(O)C(=O)OCCc1ccccc1 79.2, S-H in S (hydrogen sulfide) 90.9; formed C-S in CC(C)(C)C(O)C(=O)OCS 75.2, C-H in Cc1ccccc1 (toluene) 89.5; ΔH 170.1 - 164.7 = 5.4 kcal/mol